# Conformers (calculated, isolated molecules, atoms numbered as in the SMILES, hydrogens last, ±0.1 kcal/mol)

## CO[C@H]1CO[C@@H]2OCCCC[C@@H]21

conformer	shape	relative energy (kcal/mol)
1	C1-O2-C3-C4 174°	0.00
2	C1-O2-C3-C4 77°	0.10
3	C1-O2-C3-C4 72°	0.53
4	C1-O2-C3-C4 -52°	1.21
5	C1-O2-C3-C4 162°	1.32

## NS(=O)(=O)[C@H]1C[C@H](B(O)O)OCO1

conformer	shape	relative energy (kcal/mol)
1	H14-N1-S2-O3 -15°; N1-S2-C5-C6 -178°; C6-C7-B8-O9 31°; C7-B8-O9-H20 176°; C7-B8-O10-H21 2°; S2 on C5 equatorial; B8 on C7 axial	0.00
2	H14-N1-S2-O3 -175°; N1-S2-C5-C6 -71°; C6-C7-B8-O9 -123°; C7-B8-O9-H20 0°; C7-B8-O10-H21 -179°; hydrogen bond O9-H···O11 2.18 Å	2.16
3	H14-N1-S2-O3 174°; N1-S2-C5-C6 -170°; C6-C7-B8-O9 -135°; C7-B8-O9-H20 -176°; C7-B8-O10-H21 -3°; S2 on C5 equatorial; B8 on C7 axial	2.66
4	H14-N1-S2-O3 43°; N1-S2-C5-C6 -174°; C6-C7-B8-O9 57°; C7-B8-O9-H20 1°; C7-B8-O10-H21 0°; hydrogen bond O10-H···O11 2.16 Å	4.65
5	H14-N1-S2-O3 -53°; N1-S2-C5-C6 -174°; C6-C7-B8-O9 -140°; C7-B8-O9-H20 -179°; C7-B8-O10-H21 177°	8.45